Reaction energies, calculated (gas phase, 298.15 K, from a machine-learned potential, ±0.7 kcal/mol):

reaction	ΔH (kcal/mol)	ΔG (kcal/mol)	log10 K
Fc1cc(C2CC2)ccn1 + [H][H] = CCCc1ccnc(F)c1	-35.4	-27.9	20.5
Fc1cc(Cc2ccccc2)ccn1 + O[N+](=O)[O-] = O=[N+]([O-])c1cccc(Cc2ccnc(F)c2)c1 + O	-30.1	-28.4	20.8
Fc1cc(S)ccn1 + ClCl = Fc1nccc(S)c1Cl + Cl	-26.5	-25.8	18.9
Fc1ccnc(C(F)(F)F)c1 + ClCl = Fc1cc(Cl)nc(C(F)(F)F)c1 + Cl	-29.1	-28.5	20.9
Fc1ccnc(Cc2ccccc2)c1 + ClCl = Fc1ccnc(C(Cl)c2ccccc2)c1 + Cl	-27.5	-26.7	19.6
Fc1ccnc(F)c1 + ClCl = Fc1ccnc(F)c1Cl + Cl	-23.5	-23.0	16.8